Bond dissociation enthalpy by substituent, computed (isolated molecules, 298.15 K, from a machine-learned potential, ±1.9 kJ/mol)

substituent: molecule | product | bond dissociation enthalpy (kJ/mol)
cyclopropyl: NC(=O)c1cccc(OCC2CC2)c1 | NC(=O)c1cc[c]c(OCC2CC2)c1 + [H] | 474.5
ethynyl: C#CCOc1cccc(C(N)=O)c1 | C#CCOc1[c]ccc(C(N)=O)c1 + [H] | 474.6
carbamoyl: NC(=O)COc1cccc(C(N)=O)c1 | NC(=O)COc1[c]ccc(C(N)=O)c1 + [H] | 475.0
hydroxymethyl: NC(=O)c1cccc(OCCO)c1 | NC(=O)c1cc[c]c(OCCO)c1 + [H] | 475.2
trifluoromethyl: NC(=O)c1cccc(OCC(F)(F)F)c1 | NC(=O)c1cc[c]c(OCC(F)(F)F)c1 + [H] | 476.0
hydroxy: NC(=O)c1cccc(OCO)c1 | NC(=O)c1cc[c]c(OCO)c1 + [H] | 476.2
methylsulfonyl: CS(=O)(=O)COc1cccc(C(N)=O)c1 | CS(=O)(=O)COc1[c]ccc(C(N)=O)c1 + [H] | 480.8
nitro: NC(=O)c1cccc(OC[N+](=O)[O-])c1 | NC(=O)c1cc[c]c(OC[N+](=O)[O-])c1 + [H] | 482.6

methyl: C#CCC(C)(OC)OC | C#CCC(C)(O[CH2])OC + [H] | 403.5
H: C#CCC(OC)OC | C#CCC(O[CH2])OC + [H] | 404.5
vinyl: C#CCC(C=C)(OC)OC | C#CCC(C=C)(O[CH2])OC + [H] | 405.6
propargyl: C#CCC(CC#C)(OC)OC | C#CCC(CC#C)(O[CH2])OC + [H] | 406.6
methoxycarbonyl: C#CCC(OC)(OC)C(=O)OC | C#CCC(O[CH2])(OC)C(=O)OC + [H] | 407.7
4-cyanophenyl: C#CCC(OC)(OC)c1ccc(C#N)cc1 | C#CCC(O[CH2])(OC)c1ccc(C#N)cc1 + [H] | 408.4
difluoromethyl: C#CCC(OC)(OC)C(F)F | C#CCC(O[CH2])(OC)C(F)F + [H] | 408.5
bromo: C#CCC(Br)(OC)OC | C#CCC(Br)(O[CH2])OC + [H] | 414.8

silyl: COCCC([SiH3])Br | COC[CH]C([SiH3])Br + [H] | 404.8
2-hydroxyethyl: COCCC(Br)CCO | COC[CH]C(Br)CCO + [H] | 407.5
H: COCCCBr | COC[CH]CBr + [H] | 408.0
methyl: COCCC(C)Br | COC[CH]C(C)Br + [H] | 408.6
allyl: C=CCC(Br)CCOC | C=CCC(Br)[CH]COC + [H] | 408.7
benzyl: COCCC(Br)Cc1ccccc1 | COC[CH]C(Br)Cc1ccccc1 + [H] | 410.3
phenoxy: COCCC(Br)Oc1ccccc1 | COC[CH]C(Br)Oc1ccccc1 + [H] | 411.8
dimethylamino: COCCC(Br)N(C)C | COC[CH]C(Br)N(C)C + [H] | 426.4